Calculated vibrations (gas phase, harmonic):

**CO[C@@H]1CC[C@@H](OC)CC1, C8H16O2**

Vibrational wavenumbers, cm⁻¹: 59, 60, 107, 143, 164, 235, 242, 305, 334, 389, 393, 401, 473, 551, 623, 694, 776, 813, 868, 890, 892, 972, 974, 1040, 1051, 1052, 1120, 1135, 1140, 1149, 1178, 1183, 1186, 1195, 1208, 1236, 1267, 1309, 1356, 1363, 1374, 1375, 1378, 1403, 1408, 1413, 1471, 1477, 1478, 1484, 1490, 1494, 1507, 1507, 1520, 1521, 2982, 2982, 2996, 2997, 3045, 3048, 3054, 3056, 3058, 3059, 3088, 3094, 3099, 3109, 3132, 3132
Zero-point energy: 621 kJ/mol
Entropy at 298.15 K (vibrations below 60 cm^-1 counted as 60): 417.9 J/(mol K)
Rotational constants (GHz): 2.766, 0.839, 0.754

**CO[C@@H]1CC[C@@H]([N+](=O)[O-])CC1, C7H13NO3**

Vibrational wavenumbers, cm⁻¹: 25, 58, 80, 168, 183, 217, 226, 265, 300, 352, 409, 468, 487, 531, 539, 732, 760, 806, 821, 903, 922, 940, 977, 1003, 1045, 1058, 1075, 1122, 1150, 1164, 1184, 1188, 1234, 1244, 1273, 1291, 1322, 1335, 1346, 1352, 1387, 1389, 1398, 1413, 1421, 1482, 1491, 1498, 1504, 1505, 1514, 1519, 1608, 2959, 3003, 3038, 3043, 3051, 3053, 3064, 3095, 3098, 3102, 3106, 3118, 3140
Zero-point energy: 542 kJ/mol
Entropy at 298.15 K (vibrations below 60 cm^-1 counted as 60): 430.9 J/(mol K)
Rotational constants (GHz): 3.050, 0.533, 0.505

**CO[C@@H]1CC[C@@H](c2ccccc2)CC1, C13H18O**

Vibrational wavenumbers, cm⁻¹: 35, 49, 75, 87, 160, 196, 223, 228, 263, 295, 318, 404, 411, 460, 465, 490, 516, 545, 628, 645, 712, 772, 792, 798, 857, 857, 908, 916, 927, 961, 986, 991, 1004, 1018, 1040, 1049, 1053, 1072, 1094, 1121, 1142, 1154, 1172, 1177, 1184, 1200, 1221, 1234, 1244, 1266, 1289, 1308, 1326, 1340, 1346, 1350, 1363, 1376, 1395, 1405, 1414, 1480, 1486, 1488, 1492, 1497, 1502, 1508, 1519, 1533, 1631, 1653, 2950, 2998, 3007, 3021, 3027, 3030, 3035, 3058, 3077, 3081, 3086, 3093, 3135, 3168, 3171, 3185, 3194, 3206
Zero-point energy: 746 kJ/mol
Entropy at 298.15 K (vibrations below 60 cm^-1 counted as 60): 470.7 J/(mol K)
Rotational constants (GHz): 2.289, 0.286, 0.284